## Isomers, calculated (gas phase, 298.15 K)

### C15H22 (±1 kJ/mol)

isomer: ΔH relative to the lowest isomer listed (kJ/mol)
- CC(C)[C@@H]1CCC[C@H]1Cc1ccccc1: 0.0
- CC(C)[C@@H]1CCC[C@@H]1Cc1ccccc1: 3.4

### C10H12ClNOS (±3 kJ/mol)

- Nc1ccc(CC(=S)OCCCl)cc1: 0.0
- CSCC(=N)OCc1ccc(Cl)cc1: 7.0
- CSCOC(=N)Cc1ccc(Cl)cc1: 9.3
- C/N=C(\Cc1ccc(Cl)cc1)[S@@](C)=O: 102.8

### C12H20O (±1 kJ/mol)

- C=C(C)[C@H]1CC[C@H](CC(C)=O)CC1: 0.0
- C=C(C)[C@H]1CC[C@@H](CC(C)=O)CC1: 10.9

### C9H13ClN2OSi (±3 kJ/mol)

- N[C@@H]([SiH3])C(=O)NCc1ccc(Cl)cc1: 0.0
- N[C@@H](C(=O)NC[SiH3])c1ccc(Cl)cc1: 4.1

### C11H13NO (±1 kJ/mol)

- O/N=C(\Cc1ccccc1)C1CC1: 0.0
- O/N=C(/Cc1ccccc1)C1CC1: 0.1

### C13H14O3 (±1.1 kJ/mol)

- C=C[C@@H](OC/C=C/C(=O)O)c1ccccc1: 0.0
- C=C[C@@H](OC/C=C\C(=O)O)c1ccccc1: 3.9

### C7H10N2 (±0.8 kJ/mol)

- N#CC/C=N/CC1CC1: 0.0
- N#CC/C=N\CC1CC1: 14.9

### C14H16O3 (±1.1 kJ/mol)

- Cc1ccc([C@@H]2CC[C@@H](CC(=O)O)C2=O)cc1: 0.0
- Cc1ccc([C@@H]2CC[C@H](CC(=O)O)C2=O)cc1: 3.5